## Bonds broken and formed, computed (gas phase, 298.15 K, bond dissociation enthalpies in kJ/mol, from a machine-learned potential, ±2 kJ/mol)

CC(=O)OCSCCO + Cl → CC(=O)OCCl + OCCS
Broken: C-S in CC(=O)OCSCCO 306.2, Cl-H in Cl 431.1
Formed: C-Cl in CC(=O)OCCl 338.4, S-H in OCCS 365.2
ΔH = 737.3 - 703.6 = 33.7 kJ/mol